Calculated positions (Å), molecules relaxed and distorted. Atoms in the order of the SMILES, hydrogens last

NC(=O)[C@@H]1CCC=C[C@@H]1Br

4.83 eV higher:
{"atoms": ["N", "C", "O", "C", "C", "C", "C", "C", "C", "Br", "H", "H", "H", "H", "H", "H", "H", "H", "H", "H"],
 "positions": [[-1.75, 0.97, -2.07], [-1.96, 0.45, -0.88], [-3.03, -0.11, -0.36], [-0.68, 0.18, 0.15], [0.43, 0.94, -0.04], [1.48, 0.8, 0.91], [1.76, -0.57, 1.37], [0.9, -1.57, 1.18], [-0.27, -1.31, 0.21], [0.08, -1.99, -1.66], [-2.66, 1.12, -2.51], [-0.82, 1.13, -2.28], [-0.96, 0.35, 1.21], [1.16, 0.6, -1.09], [0.21, 2.03, -0.49], [1.02, 1.39, 1.87], [2.29, 1.2, 0.7], [2.49, -0.97, 2.1], [0.97, -2.54, 1.37], [-1.27, -2.01, 0.66]]}

Relaxed:
{"atoms": ["N", "C", "O", "C", "C", "C", "C", "C", "C", "Br", "H", "H", "H", "H", "H", "H", "H", "H", "H", "H"],
 "positions": [[-1.73, 1.06, -1.92], [-1.9, 0.27, -0.83], [-2.96, -0.26, -0.56], [-0.7, 0.11, 0.1], [0.52, 0.97, -0.16], [1.49, 0.84, 1.01], [1.69, -0.59, 1.42], [0.89, -1.58, 1.03], [-0.31, -1.36, 0.18], [0.07, -2.09, -1.63], [-2.47, 1.03, -2.6], [-0.8, 1.26, -2.25], [-1.1, 0.35, 1.09], [1.02, 0.64, -1.08], [0.24, 2.02, -0.3], [1.13, 1.42, 1.86], [2.46, 1.28, 0.74], [2.52, -0.81, 2.07], [1.09, -2.6, 1.33], [-1.16, -1.96, 0.49]]}

C=CC[C@@H](O)CN

4.53 eV higher:
{"atoms": ["C", "C", "C", "C", "O", "C", "N", "H", "H", "H", "H", "H", "H", "H", "H", "H", "H", "H"],
 "positions": [[-1.33, 2.32, 0.79], [-0.34, 1.52, 1.31], [-0.43, -0.04, 1.21], [0.45, -0.69, 0.36], [0.24, -2.16, 0.66], [0.26, -0.53, -1.15], [1.17, -1.29, -2.0], [-1.17, 3.3, 0.72], [-2.19, 2.08, 0.46], [0.54, 1.83, 1.42], [-1.6, -0.33, 0.76], [-0.41, -0.29, 2.13], [1.4, -0.54, 0.67], [0.75, -2.62, -0.25], [-0.9, -0.66, -1.35], [0.46, 0.74, -1.3], [2.21, -0.94, -1.79], [0.91, -1.39, -2.92]]}

Relaxed:
{"atoms": ["C", "C", "C", "C", "O", "C", "N", "H", "H", "H", "H", "H", "H", "H", "H", "H", "H", "H"],
 "positions": [[-1.32, 2.31, 0.82], [-0.39, 1.44, 1.21], [-0.57, -0.05, 1.2], [0.45, -0.77, 0.34], [0.29, -2.16, 0.55], [0.29, -0.45, -1.14], [1.2, -1.31, -1.9], [-1.15, 3.38, 0.86], [-2.29, 1.98, 0.48], [0.57, 1.81, 1.56], [-1.58, -0.31, 0.86], [-0.47, -0.44, 2.22], [1.46, -0.46, 0.65], [0.71, -2.57, -0.21], [-0.73, -0.7, -1.44], [0.45, 0.62, -1.31], [2.15, -0.95, -1.86], [0.94, -1.35, -2.87]]}

C=C/C=C\c1cccs1

3.37 eV higher:
{"atoms": ["C", "C", "C", "C", "C", "C", "C", "C", "S", "H", "H", "H", "H", "H", "H", "H", "H"],
 "positions": [[1.09, 3.37, -0.15], [0.71, 2.1, 0.04], [0.44, 1.37, -1.19], [0.01, -0.02, -1.36], [-0.48, -0.75, -0.17], [-0.66, -2.21, -0.34], [-1.03, -3.03, 0.77], [-0.73, -2.19, 1.9], [-0.33, -0.61, 1.44], [1.36, 4.04, 0.75], [1.33, 3.9, -1.09], [0.55, 1.68, 0.98], [0.67, 1.71, -2.08], [-0.14, -0.4, -2.14], [-0.65, -2.57, -1.35], [-1.19, -3.97, 0.92], [-0.81, -2.43, 2.99]]}

Relaxed:
{"atoms": ["C", "C", "C", "C", "C", "C", "C", "C", "S", "H", "H", "H", "H", "H", "H", "H", "H"],
 "positions": [[1.09, 3.42, -0.13], [0.68, 2.14, -0.02], [0.44, 1.31, -1.18], [0.03, 0.02, -1.21], [-0.29, -0.91, -0.15], [-0.69, -2.21, -0.37], [-0.95, -2.94, 0.82], [-0.74, -2.18, 1.94], [-0.24, -0.59, 1.55], [1.26, 4.03, 0.75], [1.26, 3.87, -1.1], [0.52, 1.74, 0.97], [0.62, 1.78, -2.13], [-0.09, -0.42, -2.19], [-0.79, -2.62, -1.36], [-1.27, -3.96, 0.84], [-0.86, -2.47, 2.97]]}

C[S@@](=O)[C@@H]1C=CCC[C@@H]1Cl

Relaxed:
{"atoms": ["C", "S", "O", "C", "C", "C", "C", "C", "C", "Cl", "H", "H", "H", "H", "H", "H", "H", "H", "H", "H", "H"],
 "positions": [[-0.25, -0.43, 2.97], [1.06, 0.28, 1.97], [2.28, -0.53, 2.24], [0.46, -0.33, 0.35], [1.47, 0.09, -0.68], [1.14, 0.53, -1.89], [-0.28, 0.64, -2.37], [-1.22, -0.17, -1.49], [-0.96, 0.07, -0.01], [-1.26, 1.8, 0.38], [-1.18, 0.1, 2.79], [-0.33, -1.5, 2.75], [0.06, -0.29, 4.01], [0.5, -1.42, 0.49], [2.51, 0.0, -0.38], [1.93, 0.84, -2.57], [-0.58, 1.69, -2.39], [-0.34, 0.28, -3.4], [-1.07, -1.23, -1.67], [-2.26, 0.07, -1.71], [-1.67, -0.48, 0.6]]}

2.71 eV higher:
{"atoms": ["C", "S", "O", "C", "C", "C", "C", "C", "C", "Cl", "H", "H", "H", "H", "H", "H", "H", "H", "H", "H", "H"],
 "positions": [[-0.26, -0.48, 3.0], [1.08, 0.21, 1.84], [2.19, -0.56, 2.28], [0.52, -0.41, 0.35], [1.53, 0.15, -0.76], [1.11, 0.52, -1.95], [-0.27, 0.62, -2.32], [-1.15, -0.17, -1.39], [-0.95, 0.19, 0.02], [-1.39, 1.76, 0.35], [-1.27, 0.11, 2.82], [-0.38, -1.43, 2.74], [-0.08, -0.29, 4.02], [0.59, -1.38, 0.44], [2.56, -0.03, -0.5], [2.0, 0.93, -2.57], [-0.65, 1.66, -2.45], [-0.39, 0.23, -3.44], [-1.1, -1.18, -1.74], [-2.2, 0.19, -1.69], [-1.76, -0.42, 0.67]]}

C#CCC/C(=N\Cc1ccccc1)OC

Relaxed:
{"atoms": ["C", "C", "C", "C", "C", "N", "C", "C", "C", "C", "C", "C", "C", "O", "C", "H", "H", "H", "H", "H", "H", "H", "H", "H", "H", "H", "H", "H", "H", "H"],
 "positions": [[-1.04, -1.84, -1.22], [-0.28, -1.25, -1.94], [0.64, -0.45, -2.74], [1.03, 0.85, -2.02], [1.74, 0.56, -0.71], [1.44, 0.9, 0.47], [0.25, 1.68, 0.74], [-0.92, 0.8, 1.13], [-0.74, -0.24, 2.04], [-1.81, -1.05, 2.4], [-3.07, -0.83, 1.85], [-3.25, 0.21, 0.94], [-2.18, 1.02, 0.59], [2.84, -0.18, -0.96], [3.59, -0.56, 0.19], [-1.71, -2.35, -0.56], [0.17, -0.2, -3.69], [1.54, -1.03, -2.96], [0.15, 1.45, -1.84], [1.71, 1.41, -2.65], [0.49, 2.34, 1.58], [-0.05, 2.32, -0.09], [0.24, -0.43, 2.45], [-1.67, -1.86, 3.1], [-3.91, -1.46, 2.12], [-4.23, 0.39, 0.51], [-2.32, 1.82, -0.13], [4.42, -1.15, -0.19], [3.95, 0.31, 0.72], [2.97, -1.16, 0.87]]}

0.94 eV higher:
{"atoms": ["C", "C", "C", "C", "C", "N", "C", "C", "C", "C", "C", "C", "C", "O", "C", "H", "H", "H", "H", "H", "H", "H", "H", "H", "H", "H", "H", "H", "H", "H"],
 "positions": [[-1.04, -1.84, -1.22], [-0.28, -1.25, -1.94], [0.46, -0.33, -2.7], [1.03, 0.85, -2.02], [1.74, 0.56, -0.71], [1.44, 0.9, 0.47], [0.25, 1.68, 0.74], [-0.92, 0.8, 1.13], [-0.74, -0.24, 2.04], [-1.81, -1.05, 2.4], [-3.07, -0.83, 1.85], [-3.25, 0.21, 0.94], [-2.18, 1.02, 0.59], [2.84, -0.18, -0.96], [3.59, -0.56, 0.19], [-1.71, -2.35, -0.56], [0.17, -0.2, -3.69], [1.54, -1.03, -2.96], [0.15, 1.45, -1.84], [1.71, 1.41, -2.65], [0.49, 2.34, 1.58], [-0.05, 2.32, -0.09], [0.24, -0.43, 2.45], [-1.67, -1.86, 3.1], [-3.91, -1.46, 2.12], [-4.23, 0.39, 0.51], [-2.32, 1.82, -0.13], [4.42, -1.15, -0.19], [3.95, 0.31, 0.72], [2.97, -1.16, 0.87]]}

Nc1ccc([C@@H]2CSCS2)cc1

Relaxed:
{"atoms": ["N", "C", "C", "C", "C", "C", "C", "S", "C", "S", "C", "C", "H", "H", "H", "H", "H", "H", "H", "H", "H", "H", "H"],
 "positions": [[2.04, -3.08, 2.03], [1.33, -2.15, 1.29], [0.83, -0.99, 1.9], [0.17, -0.03, 1.15], [-0.01, -0.18, -0.23], [-0.67, 0.87, -1.07], [0.03, 2.22, -1.02], [-1.01, 3.41, -1.9], [-2.6, 2.78, -1.28], [-2.37, 1.17, -0.48], [0.48, -1.34, -0.82], [1.14, -2.31, -0.08], [2.04, -4.01, 1.65], [1.82, -3.09, 3.02], [0.96, -0.84, 2.96], [-0.22, 0.85, 1.64], [-0.72, 0.53, -2.1], [0.19, 2.53, 0.01], [0.98, 2.18, -1.54], [-3.27, 2.71, -2.13], [-3.02, 3.46, -0.54], [0.35, -1.49, -1.89], [1.52, -3.2, -0.57]]}

5.60 eV higher:
{"atoms": ["N", "C", "C", "C", "C", "C", "C", "S", "C", "S", "C", "C", "H", "H", "H", "H", "H", "H", "H", "H", "H", "H", "H"],
 "positions": [[2.01, -2.94, 1.96], [1.27, -2.21, 1.12], [0.87, -1.16, 1.93], [0.22, -0.06, 1.3], [-0.01, -0.16, -0.22], [-0.75, 0.84, -1.08], [0.07, 2.24, -1.05], [-1.0, 3.28, -2.07], [-2.58, 2.79, -1.38], [-2.35, 1.16, -0.52], [0.53, -1.32, -0.78], [1.18, -2.29, -0.09], [2.11, -4.16, 1.61], [1.92, -3.02, 3.03], [1.06, -0.85, 3.01], [-0.24, 0.78, 1.61], [-0.68, 0.56, -2.01], [0.21, 2.52, -0.02], [1.06, 2.18, -1.65], [-3.27, 2.71, -2.13], [-3.15, 3.38, -0.47], [0.4, -1.58, -2.07], [1.64, -3.09, -0.56]]}